## Conformers (calculated, isolated molecules, atoms numbered as in the SMILES, hydrogens last, ±0.4 kJ/mol)

### O[C@]12CCC[C@H]1CCC[C@@H]2SCc1ccccc1

conformer: shape, ΔE (kJ/mol)
- 1: H19-O1-C2-C3 176°; C9-C10-S11-C12 137°; C10-S11-C12-C13 -59°; S11-C12-C13-C14 -65°; O1 on C2 equatorial; C3 on C2 axial; C5 on C6 equatorial; S11 on C10 axial, 0.00
- 2: H19-O1-C2-C3 177°; C9-C10-S11-C12 135°; C10-S11-C12-C13 176°; S11-C12-C13-C14 -96°; O1 on C2 equatorial; C3 on C2 axial; C5 on C6 equatorial; S11 on C10 axial, 5.35
- 3: H19-O1-C2-C3 -169°; C9-C10-S11-C12 92°; C10-S11-C12-C13 -178°; S11-C12-C13-C14 77°; O1 on C2 equatorial; C3 on C2 axial; C5 on C6 equatorial; S11 on C10 axial, 8.26
- 4: H19-O1-C2-C3 -60°; C9-C10-S11-C12 163°; C10-S11-C12-C13 -45°; S11-C12-C13-C14 125°; O1 on C2 equatorial; C3 on C2 axial; C5 on C6 equatorial; S11 on C10 axial, 11.28
- 5: H19-O1-C2-C3 -74°; C9-C10-S11-C12 150°; C10-S11-C12-C13 -173°; S11-C12-C13-C14 -92°, 17.08

### O[C@]12CCC[C@@H]1CCC[C@@H]2SCc1ccccc1

- 1: H19-O1-C2-C3 -74°; C9-C10-S11-C12 151°; C10-S11-C12-C13 -59°; S11-C12-C13-C14 -63°; O1 on C2 axial; C3 on C2 equatorial; C5 on C6 equatorial; S11 on C10 equatorial, 0.00
- 2: H19-O1-C2-C3 -61°; C9-C10-S11-C12 121°; C10-S11-C12-C13 65°; S11-C12-C13-C14 -110°; O1 on C2 axial; C3 on C2 equatorial; C5 on C6 equatorial; S11 on C10 equatorial, 4.34
- 3: H19-O1-C2-C3 -76°; C9-C10-S11-C12 152°; C10-S11-C12-C13 -174°; S11-C12-C13-C14 -96°; O1 on C2 axial; C3 on C2 equatorial; C5 on C6 equatorial; S11 on C10 equatorial, 6.60
- 4: H19-O1-C2-C3 -75°; C9-C10-S11-C12 151°; C10-S11-C12-C13 -179°; S11-C12-C13-C14 81°; O1 on C2 axial; C3 on C2 equatorial; C5 on C6 equatorial; S11 on C10 equatorial, 6.61
- 5: H19-O1-C2-C3 -65°; C9-C10-S11-C12 -32°; C10-S11-C12-C13 -76°; S11-C12-C13-C14 127°; O1 on C2 axial; C3 on C2 equatorial; C5 on C6 equatorial; S11 on C10 equatorial, 8.52